# Computed binding of pairs of molecules (isolated molecules, best geometry found, against the relaxed molecules far apart, ±0.1 kcal/mol)

pair: energy gained on contact (kcal/mol)
- NCS with c1ccsc1 (thiophene): 2.5